Vibrations (computed, isolated molecules, harmonic):

ONc1c(B(O)O)c2cnccc2c2[nH]nnc12, C9H8BN5O3

Harmonic vibrations (cm^-1): 28, 62, 97, 113, 161, 176, 178, 234, 243, 270, 282, 314, 345, 389, 397, 434, 461, 482, 528, 534, 558, 586, 594, 665, 679, 693, 698, 703, 727, 757, 805, 828, 834, 883, 958, 966, 992, 1011, 1024, 1040, 1056, 1056, 1082, 1096, 1166, 1190, 1213, 1255, 1279, 1311, 1351, 1370, 1402, 1408, 1417, 1422, 1448, 1471, 1509, 1530, 1550, 1623, 1644, 1679, 3176, 3194, 3216, 3520, 3669, 3784, 3794, 3845
Zero-point energy: 117.9 kcal/mol
Entropy at 298.15 K (vibrations below 60 cm^-1 counted as 60): 495.6 J/(mol K)
Rotational constants (GHz): 0.519, 0.464, 0.254

F[C@H]1C[C@H](OC(F)(F)F)[C@@H]2COCC[C@@]23N[C@H]3C1, C11H15F4NO2

Harmonic vibrations (cm^-1): 40, 45, 60, 94, 129, 139, 187, 190, 232, 264, 280, 313, 322, 376, 396, 414, 434, 441, 457, 492, 507, 545, 588, 609, 621, 633, 680, 729, 777, 838, 849, 865, 877, 903, 916, 936, 962, 979, 1010, 1035, 1036, 1060, 1068, 1086, 1098, 1112, 1130, 1131, 1162, 1171, 1183, 1193, 1244, 1247, 1258, 1270, 1276, 1290, 1305, 1314, 1319, 1326, 1342, 1350, 1378, 1385, 1392, 1400, 1418, 1419, 1431, 1438, 1472, 1486, 1488, 1498, 1504, 1513, 2977, 2994, 3028, 3044, 3045, 3065, 3065, 3069, 3092, 3100, 3114, 3116, 3126, 3137, 3484
Zero-point energy: 167.0 kcal/mol
Entropy at 298.15 K (vibrations below 60 cm^-1 counted as 60): 514.9 J/(mol K)
Rotational constants (GHz): 0.497, 0.428, 0.275

F[C@H]1C[C@H]2N[C@@]23CCOC[C@H]3[C@@H](OC(F)(F)F)C1, C11H15F4NO2

Harmonic vibrations (cm^-1): 33, 43, 57, 85, 125, 151, 213, 226, 242, 256, 282, 322, 349, 374, 406, 424, 446, 460, 471, 490, 497, 517, 543, 596, 633, 638, 685, 713, 764, 794, 827, 861, 875, 899, 903, 946, 965, 974, 1010, 1034, 1044, 1072, 1074, 1086, 1094, 1105, 1116, 1134, 1140, 1163, 1173, 1185, 1242, 1250, 1257, 1267, 1270, 1294, 1298, 1315, 1321, 1331, 1337, 1354, 1359, 1380, 1394, 1395, 1404, 1411, 1426, 1437, 1475, 1498, 1500, 1514, 1516, 1523, 2985, 2992, 3020, 3036, 3061, 3072, 3073, 3080, 3086, 3114, 3124, 3132, 3144, 3155, 3498
Zero-point energy: 167.1 kcal/mol
Entropy at 298.15 K (vibrations below 60 cm^-1 counted as 60): 513.1 J/(mol K)
Rotational constants (GHz): 0.558, 0.336, 0.261

ON[C@H]1CCCCCN[C@@H]1Br, C7H15BrN2O

Harmonic vibrations (cm^-1): 50, 111, 124, 151, 190, 220, 244, 267, 279, 305, 329, 355, 430, 467, 474, 580, 588, 651, 744, 774, 813, 848, 865, 888, 914, 988, 1001, 1019, 1029, 1084, 1088, 1126, 1148, 1166, 1172, 1213, 1229, 1279, 1284, 1294, 1315, 1327, 1348, 1360, 1376, 1382, 1400, 1400, 1412, 1453, 1480, 1489, 1495, 1502, 1504, 1517, 1536, 3009, 3015, 3032, 3047, 3050, 3067, 3071, 3079, 3084, 3097, 3102, 3157, 3465, 3581, 3845
Zero-point energy: 144.1 kcal/mol
Entropy at 298.15 K (vibrations below 60 cm^-1 counted as 60): 443.2 J/(mol K)
Rotational constants (GHz): 1.014, 0.635, 0.439